**Computed enthalpies of isomers (gas phase, 298.15 K)**

**C10H12O2 (±0.2 kcal/mol)**

isomer	ΔH relative to the lowest isomer listed (kcal/mol)
O[C@@H]1CO[C@H](c2ccccc2)C1	0.0
O[C@@H]1CO[C@@H](c2ccccc2)C1	0.4

**C9H17NO (±0.2 kcal/mol)**

isomer	ΔH relative to the lowest isomer listed (kcal/mol)
CCO[C@@H]1C[C@@H]2CCC[C@@H]2N1	0.0
CCO[C@@H]1C[C@H]2CCC[C@H]2N1	0.8
CCO[C@@H]1C[C@H]2CCC[C@@H]2N1	9.7
CCO[C@@H]1C[C@@H]2CCC[C@H]2N1	10.5

**C9H11N5O (±0.7 kcal/mol)**

isomer	ΔH relative to the lowest isomer listed (kcal/mol)
CC(=O)Nc1nc2ccnc(CN)c2[nH]1	0.0
CC[C@@]1(C(=O)NC#N)Cc2[nH]cnc2N1	38.4
c1cc(CCCOc2cn[nH]n2)ncn1	58.1
CN(C)c1ccnnc1Cc1nnco1	79.4
C#C[C@H]1C[C@@](/C=N/c2nn[nH]n2)(OC)C1	134.5